**Computed electron affinities of radicals (isolated molecules, 298.15 K, ±1.9 kJ/mol)**

radical: anion | electron affinity (kJ/mol)
CC1CC([N]O)CO1: CC1CC([N-]O)CO1 | 59
CC1CC(N[O])CO1: CC1CC(N[O-])CO1 | 66
NC(=O)[C]1C=COC1: NC(=O)[C-]1C=COC1 | 115
O=C(F)[CH]O: O=C(F)[CH-]O | 160
CC[C](CSC)C(=O)O: CC[C-](CSC)C(=O)O | 172
CS(=O)C=N[O]: CS(=O)C=N[O-] | 230
[CH2]S(=O)C=NO: [CH2-]S(=O)C=NO | 244
[O]CC(=O)F: O=C(F)C[O-] | 256
OCc1cccnc1[S]: OCc1cccnc1[S-] | 265
[NH]C(=O)C1C=COC1: [NH-]C(=O)C1C=COC1 | 295
[C]#Cc1cscn1: [C-]#Cc1cscn1 | 316
CCC(CSC)C([O])=O: CCC(CSC)C(=O)[O-] | 353